Bond dissociation enthalpy by substituent (calculated, isolated molecules, 298.15 K, from a machine-learned potential, ±0.02 eV)

substituent	molecule	product	bond dissociation enthalpy (eV)
acetamido	CC(=O)NCNC(=O)NCS	CC(=O)NCNC(=O)N[CH]S + [H]	3.996
carboxy	O=C(O)CNC(=O)NCS	O=C(O)CNC(=O)N[CH]S + [H]	4.003
acetoxy	CC(=O)OCNC(=O)NCS	CC(=O)OCNC(=O)N[CH]S + [H]	4.028
mercapto	O=C(NCS)NCS	O=C(N[CH]S)NCS + [H]	4.030
formyl	O=CCNC(=O)NCS	O=CCNC(=O)N[CH]S + [H]	4.031
methylsulfonyl	CS(=O)(=O)CNC(=O)NCS	CS(=O)(=O)CNC(=O)N[CH]S + [H]	4.033
cyano	N#CCNC(=O)NCS	N#CCNC(=O)N[CH]S + [H]	4.041
ethyl	CCCNC(=O)NCS	CCCNC(=O)N[CH]S + [H]	4.057